Isomers, computed (gas phase, 298.15 K)

**C7H10N2O3 (±0.01 eV)**

| isomer | relative enthalpy (eV) |
| --- | --- |
| CC(=O)N/C=C(/C1CC1)[N+](=O)[O-] | 0.000 |
| CC(=O)N/C=C(\C1CC1)[N+](=O)[O-] | 0.158 |

**C16H16O (±0.012 eV)**

| isomer | relative enthalpy (eV) |
| --- | --- |
| C(=C\OCc1ccccc1)/Cc1ccccc1 | 0.000 |
| C(=C/OCc1ccccc1)/Cc1ccccc1 | 0.010 |

**C8H12O2 (±0.009 eV)**

| isomer | relative enthalpy (eV) |
| --- | --- |
| O=C(/C=C\CO)C1CCC1 | 0.000 |
| O=C(/C=C/CO)C1CCC1 | 0.003 |

**C7H9NO (±0.018 eV)**

| isomer | relative enthalpy (eV) |
| --- | --- |
| N#C[C@H]1CC[C@H](C=O)C1 | 0.000 |
| N#C[C@H]1CCC[C@@H]1C=O | 0.019 |
| CC(=O)[C@H]1C[C@@H]1CC#N | 0.486 |
| N[C@H]1C[C@@H]1c1ccco1 | 1.125 |
| CC#C[C@H]1C[C@@H]1C(N)=O | 1.273 |
| c1coc([C@H]2CCN2)c1 | 1.319 |
| N#CC/C=C\[C@H]1C[C@@H]1O | 1.389 |
| C#CC[C@H]1C[C@@H]1C(N)=O | 1.430 |
| CO[C@H]1C[C@H]1/C=C\C#N | 1.724 |
| N#CC[C@H]1C[C@@H]1[C@H]1CO1 | 1.845 |
| CC#CN1C[C@H]1C(C)=O | 2.719 |
| CC#CN1C[C@H]1[C@H]1CO1 | 3.989 |

**C11H23NSi (±0.02 eV)**

| isomer | relative enthalpy (eV) |
| --- | --- |
| C[Si](C)(C)[C@H]1CN[C@@H]2CCCC[C@@H]21 | 0.000 |
| C[Si](C)(C)[C@H]1CCC[C@H]2CCN[C@H]21 | 0.006 |
| C[Si](C)(C)[C@H]1CC[C@@H]2CCC[C@H]2N1 | 0.075 |
| C[Si](C)(C)[C@]12CCCC[C@H]1NCC2 | 0.103 |
| C[Si](C)(C)[C@H]1CNC[C@H]2CCC[C@@H]21 | 0.115 |
| C[C@]1([Si](C)(C)C)CCC[C@H]2NC[C@H]21 | 0.937 |
| C=CC[Si](C)(C)[C@H]1CC[C@@H](NC)C1 | 0.998 |

**C9H15O2P (±0.01 eV)**

| isomer | relative enthalpy (eV) |
| --- | --- |
| CC(=O)[C@H]1CC[C@H](P(C)C)C1=O | 0.000 |
| CC(=O)[C@H]1CC[C@@H](P(C)C)C1=O | 0.000 |